**Calculated reaction enthalpies from bond strengths (gas phase, 298.15 K, bond dissociation enthalpies in kJ/mol, from a machine-learned potential, ±2 kJ/mol)**

COC(=O)c1ccc2ccc(C(=O)O)nc2c1 + S -> COC(=O)c1ccc2ccc(S)nc2c1 + O=CO; broken C-C in COC(=O)c1ccc2ccc(C(=O)O)nc2c1 425, S-H in S 380; formed C-S in COC(=O)c1ccc2ccc(S)nc2c1 355, C-H in O=CO 412; ΔH 805 - 767 = 38 kJ/mol

NCCC#CCC1CC1 + [H][H] -> CCN + C#CCC1CC1; broken C-C in NCCC#CCC1CC1 527, H-H in [H][H] 435; formed C-H in CCN 426, C-H in C#CCC1CC1 557; ΔH 962 - 983 = -21 kJ/mol